Computed bond strengths (gas phase, 298.15 K, machine-learned potential, ±0.5 kcal/mol)

CSc1ccc(C=O)cc1:

bond: radicals formed | bond dissociation enthalpy (kcal/mol)
C-S: methyl radical ([CH3]) + O=Cc1ccc([S])cc1 | 69.0
C-S: C[S] + O=Cc1cc[c]cc1 | 87.2
C-C: CSc1cc[c]cc1 + formyl radical ([CH]=O) | 100.5
C-H: [CH2]Sc1ccc(C=O)cc1 + hydrogen atom ([H]) | 94.5
C-H: CSc1[c]cc(C=O)cc1 + hydrogen atom ([H]) | 112.5
C-H: CSc1c[c]c(C=O)cc1 + hydrogen atom ([H]) | 113.1
C-H: CSc1ccc([C]=O)cc1 + hydrogen atom ([H]) | 90.8

CSc1ccc(CN)cc1:

C-S: methyl radical ([CH3]) + NCc1ccc([S])cc1 | 66.4
C-S: C[S] + NCc1cc[c]cc1 | 86.3
C-C: CSc1cc[c]cc1 + [CH2]N | 95.8
C-N: [CH2]c1ccc(SC)cc1 + amino radical ([NH2]) | 72.1
C-H: [CH2]Sc1ccc(CN)cc1 + hydrogen atom ([H]) | 93.7
C-H: CSc1[c]cc(CN)cc1 + hydrogen atom ([H]) | 111.8
C-H: CSc1c[c]c(CN)cc1 + hydrogen atom ([H]) | 112.2
C-H: CSc1ccc([CH]N)cc1 + hydrogen atom ([H]) | 79.9
N-H: CSc1ccc(C[NH])cc1 + hydrogen atom ([H]) | 99.9

CSc1ccc(Cc2ccccc2)cc1:

C-S: methyl radical ([CH3]) + [S]c1ccc(Cc2ccccc2)cc1 | 66.4
C-S: C[S] + [c]1ccc(Cc2ccccc2)cc1 | 86.5
C-C: CSc1cc[c]cc1 + benzyl radical ([CH2]c1ccccc1) | 91.2
C-C: [CH2]c1ccc(SC)cc1 + phenyl radical ([c]1ccccc1) | 89.6
C-H: [CH2]Sc1ccc(Cc2ccccc2)cc1 + hydrogen atom ([H]) | 93.7
C-H: CSc1[c]cc(Cc2ccccc2)cc1 + hydrogen atom ([H]) | 112.1
C-H: CSc1c[c]c(Cc2ccccc2)cc1 + hydrogen atom ([H]) | 112.4
C-H: CSc1ccc([CH]c2ccccc2)cc1 + hydrogen atom ([H]) | 83.6
C-H: CSc1ccc(Cc2[c]cccc2)cc1 + hydrogen atom ([H]) | 112.5
C-H: CSc1ccc(Cc2c[c]ccc2)cc1 + hydrogen atom ([H]) | 112.5
C-H: CSc1ccc(Cc2cc[c]cc2)cc1 + hydrogen atom ([H]) | 112.9

CSc1ccc(N(C)C)cc1:

C-S: methyl radical ([CH3]) + CN(C)c1ccc([S])cc1 | 62.4
C-S: C[S] + CN(C)c1cc[c]cc1 | 87.1
C-N: CSc1cc[c]cc1 + C[N]C | 94.7
C-N: C[N]c1ccc(SC)cc1 + methyl radical ([CH3]) | 67.7
C-H: [CH2]Sc1ccc(N(C)C)cc1 + hydrogen atom ([H]) | 93.4
C-H: CSc1[c]cc(N(C)C)cc1 + hydrogen atom ([H]) | 112.1
C-H: CSc1c[c]c(N(C)C)cc1 + hydrogen atom ([H]) | 111.0
C-H: [CH2]N(C)c1ccc(SC)cc1 + hydrogen atom ([H]) | 90.2